## Enthalpies of isomers (calculated, gas phase, 298.15 K)

### C11H13ClO2 (±0.2 kcal/mol)

| isomer | relative enthalpy (kcal/mol) |
| --- | --- |
| COc1ccc(C[C@@H](Cl)[C@@H]2CO2)cc1 | 0.0 |
| COc1ccc(C[C@@H](Cl)[C@H]2CO2)cc1 | 0.3 |

### C5H5F3N2O2S (±0.6 kcal/mol)

| isomer | relative enthalpy (kcal/mol) |
| --- | --- |
| CS(=O)(=O)c1c[nH]c(C(F)(F)F)n1 | 0.0 |
| CS(=O)(=O)c1cn(C(F)(F)F)cn1 | 4.2 |
| CS(=O)(=O)c1c[nH]nc1C(F)(F)F | 11.6 |
| CS(=O)(=O)c1cc(C(F)(F)F)n[nH]1 | 11.7 |
| CS(=O)(=O)c1cc(C(F)(F)F)[nH]n1 | 13.4 |
| OC[C@@H](OC(F)(F)F)c1cnns1 | 15.6 |
| CCOc1snnc1OC(F)(F)F | 28.1 |
| CCOc1nnsc1OC(F)(F)F | 29.0 |